Electron affinities of radicals (calculated, gas phase, 298.15 K, ±2 kJ/mol):

{"radical": "[CH2]C(=O)CC(CCC)=NC", "anion": "[CH2-]C(=O)CC(CCC)=NC", "electron_affinity_kj_per_mol": 207}
{"radical": "CCCC([CH]C(C)=O)=NC", "anion": "CCCC([CH-]C(C)=O)=NC", "electron_affinity_kj_per_mol": 239}
{"radical": "CCCC([O])=NC", "anion": "CCCC([O-])=NC", "electron_affinity_kj_per_mol": 254}
{"radical": "CN=C(C)C([NH])=O", "anion": "CN=C(C)C([NH-])=O", "electron_affinity_kj_per_mol": 301}